## Heats of reaction, calculated (gas phase, 298.15 K, from a machine-learned potential, ±0.5 kcal/mol)

reaction                             type                                ΔH (kcal/mol)  ΔG (kcal/mol)
O=C=CCC(=O)O + C ⇌ CC(=O)O + CC=C=O  exchange of groups with methane     1.0            -1.2
O=C=CCC(=O)O + C ⇌ CCC=C=O + O=CO    exchange of groups with methane     8.2            6.5
O=C=CCF + C ⇌ C=C=O + CCF            exchange of groups with methane     0.6            -0.5
O=C=CCF + ClCl ⇌ O=C=CC(F)Cl + Cl    chlorination of a saturated carbon  -28.9          -28.4